A distorted molecule, calculated positions (Å) and forces (eV/Å, ±0.009). Atoms in the order of the SMILES, hydrogens last

CC(=O)CC(CO)CC(C)=O:

Energy above the relaxed shape: 2.68 eV

atom x y z Fx Fy Fz
C1 0.46 -0.95 -3.05 3.07 1.51 -0.86
C2 0.45 -1.58 -1.75 -5.91 7.90 0.11
O3 1.02 -2.51 -1.50 5.39 -8.69 2.26
C4 -0.37 -0.85 -0.64 7.29 -1.55 0.65
C5 0.73 0.17 0.17 -6.45 0.30 -1.78
C6 1.82 -0.60 0.73 1.55 -1.06 -5.46
O7 1.47 -1.79 1.28 -0.15 -1.48 0.83
C8 -0.22 0.72 1.28 2.34 1.07 3.03
C9 -1.34 1.72 1.01 1.25 -1.37 -5.98
C10 -2.27 2.12 2.02 0.95 -0.99 2.92
O11 -1.49 2.05 -0.21 0.21 -0.17 3.20
H12 1.16 -1.43 -3.72 0.32 -0.31 0.07
H13 -0.44 -1.02 -3.53 -2.76 0.21 -1.00
H14 0.80 0.10 -2.98 -0.59 -0.45 0.04
H15 -1.06 -0.28 -0.98 -4.48 3.91 -2.45
H16 -0.77 -1.56 0.00 -0.46 -1.29 1.51
H17 0.93 0.99 -0.57 0.32 -0.84 0.93
H18 2.52 -0.73 -0.22 -0.73 -0.15 1.79
H19 2.34 0.04 1.31 2.04 1.61 2.88
H20 1.38 -2.42 0.55 -0.07 0.28 0.34
H21 -0.50 -0.07 2.01 -0.36 0.14 -0.92
H22 0.51 1.25 2.01 -0.96 -0.12 -0.92
H23 -1.70 2.54 2.88 -0.31 0.05 -0.30
H24 -2.97 2.80 1.67 -1.29 0.95 -0.55
H25 -2.70 1.19 2.45 -0.21 0.55 -0.34